Electron affinities of radicals (calculated, gas phase, 298.15 K, ±0.5 kcal/mol)

radical,anion,electron affinity (kcal/mol)
C=C[CH]C(=O)CC(=O)O,C=C[CH-]C(=O)CC(=O)O,65.8
C=CCC(=O)[CH]C(=O)O,C=CCC(=O)[CH-]C(=O)O,77.1
C#CC(=O)[CH]C(=O)O,C#CC(=O)[CH-]C(=O)O,82.2
C=CCC(=O)CC([O])=O,C=CCC(=O)CC(=O)[O-],90.1
C#CC(=O)CC([O])=O,C#CC(=O)CC(=O)[O-],90.3
[C]#CC(=O)CC(=O)O,[C-]#CC(=O)CC(=O)O,102.1